Calculated positions (Å), relaxed molecules. Atoms in the order of the SMILES, hydrogens last

# CC(=O)ON(C(=O)O)[N+](=O)[O-]

atom,x (Å),y (Å),z (Å)
C1,-0.78,2.45,-0.18
C2,-0.12,1.12,-0.32
O3,0.63,0.73,-1.15
O4,-0.52,0.30,0.76
N5,-0.05,-0.97,0.66
C6,-0.61,-1.70,-0.49
O7,-1.59,-1.27,-1.01
O8,-0.03,-2.84,-0.77
N9,1.36,-1.02,0.95
O10,1.89,-2.11,0.78
O11,1.86,-0.04,1.41
H12,-1.85,2.32,-0.27
H13,-0.57,2.86,0.80
H14,-0.41,3.11,-0.96
H15,0.79,-2.93,-0.23

# COC(=O)[C@](O)(C#N)CC=O

atom,x (Å),y (Å),z (Å)
C1,-1.66,1.72,-1.21
O2,-1.04,0.51,-0.73
C3,0.28,0.57,-0.64
O4,0.98,1.49,-0.97
C5,0.88,-0.75,-0.12
O6,2.22,-0.53,0.20
C7,0.76,-1.74,-1.21
N8,0.66,-2.53,-2.05
C9,0.16,-1.29,1.11
C10,0.01,-0.26,2.20
O11,0.13,0.92,2.02
H12,-2.72,1.52,-1.23
H13,-1.43,2.54,-0.53
H14,-1.29,1.96,-2.20
H15,2.45,0.32,-0.19
H16,-0.84,-1.65,0.85
H17,0.72,-2.15,1.49
H18,-0.26,-0.65,3.19